**Computed reaction energies (isolated molecules, 298.15 K, machine-learned potential, ±3 kJ/mol)**

| reaction | type | ΔH (kJ/mol) |
| --- | --- | --- |
| COC(CB(O)O)=NCc1cccs1 + O[N+](=O)[O-] -> COC(CB(O)O)=NCc1cc([N+](=O)[O-])cs1 + O | nitration of the aromatic ring with nitric acid | -125 |
| COC(CB(O)O)=NCc1cccs1 + ClCl -> COC(=NCc1cccs1)C(Cl)B(O)O + Cl | chlorination of a saturated carbon | -97 |
| COC(CC(=O)O)=NCS + [H][H] -> COC(CC(=O)O)NCS | hydrogenation of the C=N bond | -61 |
| COC(CC(=O)O)=NCS + C -> CC(=O)O + COC(C)=NCS | exchange of groups with methane | -1 |
| COC(CC(=O)O)=NCc1ccc(C#N)cc1 + CN -> CNC(=O)CC(=NCc1ccc(C#N)cc1)OC + O | condensation of the acid with methylamine | -35 |
| COC(CC(=O)O)=NCc1ccc(C#N)cc1 -> COC(C)=NCc1ccc(C#N)cc1 + O=C=O | loss of carbon dioxide | -39 |
| COC(CC(C)(C)C)=NCBr + C -> CCC(C)(C)C + COC=NCBr | exchange of groups with methane | 35 |
| COC(CC(C)(C)C)=NCBr + [H][H] -> COC(CC(C)(C)C)NCBr | hydrogenation of the C=N bond | -63 |
| COC(CC(C)(C)C)=NCC(F)F + C -> CC(F)F + CN=C(CC(C)(C)C)OC | exchange of groups with methane | 15 |
| COC(CC(C)(C)C)=NCC(F)F + C -> CC + COC(CC(C)C)=NCC(F)F | exchange of groups with methane | 20 |
| COC(CC(C)=O)=NCC(F)F + C -> CC(C)=O + COC(C)=NCC(F)F | exchange of groups with methane | 3 |
| COC(CC(C)=O)=NCC(F)F + CN -> CN=C(C)CC(=NCC(F)F)OC + O | imine formation with methylamine | -10 |
| COC(CC(C)=O)=NCOC(C)=O + O -> COC(CC(C)(O)O)=NCOC(C)=O | hydration of the carbonyl group | -20 |
| COC(CC(C)=O)=NCOC(C)=O + [H][H] -> COC(CC(C)O)=NCOC(C)=O | hydrogenation of the C=O bond | -57 |
| COC(CC(C)=O)=NCc1ccc(C#N)cc1 + ClCl -> COC(CC(C)=O)=NCc1ccc(C#N)c(Cl)c1 + Cl | chlorination of the aromatic ring | -110 |
| COC(CC(C)=O)=NCc1ccc(C#N)cc1 + ClCl -> COC(CC(=O)CCl)=NCc1ccc(C#N)cc1 + Cl | chlorination of a saturated carbon | -100 |
| COC(CC(C)C)=NCCC(=O)O + CN -> CNC(=O)CCN=C(CC(C)C)OC + O | condensation of the acid with methylamine | -19 |
| COC(CC(C)C)=NCCC(=O)O -> CCN=C(CC(C)C)OC + O=C=O | loss of carbon dioxide | -21 |
| COC(CC(C)C)=NCc1ccc(C)cc1 + ClCl -> COC(CC(C)C)=NCc1ccc(C)cc1Cl + Cl | chlorination of the aromatic ring | -128 |
| COC(CC(C)C)=NCc1ccc(C)cc1 + ClCl -> COC(CC(C)C)=NCc1ccc(C)c(Cl)c1 + Cl | chlorination of the aromatic ring | -132 |
| COC(CC(F)(F)F)=NCCC#N + C -> CCC#N + CN=C(CC(F)(F)F)OC | exchange of groups with methane | 22 |
| COC(CC(F)(F)F)=NCCC#N + [H][H] -> COC(CC(F)(F)F)NCCC#N | hydrogenation of the C=N bond | -58 |
| COC(CC(F)(F)F)=NCCO + ClCl -> COC(=NCCO)C(Cl)C(F)(F)F + Cl | chlorination of a saturated carbon | -87 |
| COC(CC(F)(F)F)=NCCO + ClCl -> COC(CC(F)(F)F)=NCC(O)Cl + Cl | chlorination of a saturated carbon | -148 |